Distorted molecules: calculated positions (Å) and forces (kcal/mol/Å, ±0.2); atoms in the order of the SMILES, hydrogens last

O=CCSSCS

Energy above the relaxed shape: 115.0 kcal/mol

13
positions, forces
O 1.905 -0.657 1.004 -12.2 20.6 -143.9
C 1.757 -0.510 -0.284 -12.7 -23.7 82.9
C 0.887 -1.303 -1.205 -23.3 -140.3 26.8
S -0.539 -0.430 -1.913 -2.9 -2.8 29.3
S -1.735 -0.265 -0.203 32.7 31.4 -1.8
C -1.017 1.373 0.514 -419.3 -56.3 -41.9
S -2.001 1.532 2.204 -106.8 188.1 -142.7
H 2.082 0.217 -1.016 35.6 38.0 25.5
H 0.516 -2.415 -0.443 17.3 75.6 -57.4
H 1.390 -1.776 -2.176 -10.2 28.4 50.8
H -1.439 2.074 -0.113 -3.5 40.4 -24.7
H -0.203 1.358 0.748 376.6 -8.6 91.2
H -1.432 0.690 2.660 128.7 -190.8 105.8

Bond to hydrogen, length, relaxed length, force on H away from its neighbour:
C2–H8 1.082 1.104 19.0
C3–H9 1.398 1.086 -96.0
C3–H10 1.191 1.090 -57.0
C6–H11 1.031 1.087 43.9
C6–H12 0.847 1.084 387.2
S7–H13 1.114 1.338 253.3

CO/C=C(\CC(C)=O)C1CC1

Energy above the relaxed shape: 258.6 kcal/mol

25
positions, forces
C 0.104 3.354 -0.635 -156.7 -129.8 -37.5
O 0.412 1.862 -0.583 65.8 15.8 -97.9
C -0.234 0.943 0.072 -55.0 408.5 143.6
C -0.386 -0.210 -0.015 38.3 -332.6 -127.7
C 0.475 -0.933 -1.204 17.8 -36.5 78.2
C 1.793 -1.546 -0.622 44.5 -64.2 126.2
C 3.080 -0.539 -0.247 -476.8 214.9 -484.7
O 1.941 -2.751 -0.095 -31.1 117.2 -73.5
C -1.078 -1.098 0.822 127.3 -29.8 129.6
C -2.284 -1.696 0.600 -131.3 30.9 -83.1
C -2.257 -0.549 1.594 39.6 -146.8 118.2
H 0.733 3.769 -1.264 68.8 38.3 -72.4
H -1.050 3.460 -0.994 66.3 2.4 30.7
H 0.372 3.403 0.296 11.0 58.7 127.9
H -0.798 1.600 1.035 22.2 -51.4 -49.2
H 0.851 -0.192 -1.836 -6.9 20.7 -40.5
H -0.046 -1.830 -1.514 -10.0 9.3 -21.6
H 3.596 -0.969 0.144 436.5 -332.2 331.1
H 2.730 0.380 -0.296 -26.4 102.5 39.2
H 3.257 -0.464 -1.527 19.8 -13.2 70.3
H -0.275 -1.841 1.395 -45.1 50.0 -21.2
H -2.639 -1.272 -0.376 -9.9 -18.3 15.1
H -2.757 -2.619 0.820 14.2 -20.6 8.8
H -2.777 0.295 1.638 -36.3 83.6 -26.9
H -2.352 -0.972 2.809 13.3 22.5 -82.8

Bond to hydrogen, length, relaxed length, force on H away from its neighbour:
C1–H12 0.982 1.085 106.7
C1–H13 1.213 1.091 -71.9
C1–H14 0.970 1.091 128.8
C3–H15 1.295 1.084 -72.3
C5–H16 1.044 1.089 36.7
C5–H17 1.083 1.088 3.3
C7–H18 0.777 1.085 640.2
C7–H19 0.985 1.088 103.1
C7–H20 1.294 1.091 -67.6
C9–H21 1.235 1.084 -69.2
C10–H22 1.122 1.080 -16.9
C10–H23 1.060 1.079 13.4
C11–H24 0.992 1.079 88.9
C11–H25 1.290 1.079 -86.3